**Calculated bond lengths and angles (gas phase, atoms numbered as in the SMILES, hydrogens last)**

**CS[C@@H]1C[C@H]1CN**

bond: length (Å)
- C1-S2: 1.802
- S2-C3: 1.769
- C3-C4: 1.506
- C4-C5: 1.498
- C5-C6: 1.500
- C6-N7: 1.461
- C5-C3: 1.507

angle: value (degrees)
- C1-S2-C3: 99.0
- S2-C3-C4: 118.0
- S2-C3-C5: 119.9
- C4-C3-C5: 59.6
- C3-C4-C5: 60.2
- C4-C5-C6: 120.4
- C4-C5-C3: 60.1
- C6-C5-C3: 118.3
- C5-C6-N7: 109.6

**CS[C@@H]1C[C@@H]1Cc1ccccc1**

bond: length (Å)
- C1-S2: 1.803
- S2-C3: 1.772
- C3-C4: 1.505
- C4-C5: 1.502
- C5-C6: 1.509
- C6-C7: 1.507
- C7:C8: 1.396
- C8:C9: 1.390
- C9:C10: 1.391
- C10:C11: 1.390
- C11:C12: 1.391
- C5-C3: 1.511
- C12:C7: 1.394

angle: value (degrees)
- C1-S2-C3: 99.2
- S2-C3-C4: 118.3
- S2-C3-C5: 122.7
- C4-C3-C5: 59.8
- C3-C4-C5: 60.3
- C4-C5-C6: 118.9
- C4-C5-C3: 59.9
- C6-C5-C3: 121.5
- C5-C6-C7: 113.8
- C6-C7-C8: 121.2
- C6-C7-C12: 120.4
- C8-C7-C12: 118.4
- C7-C8-C9: 120.8
- C8-C9-C10: 120.2

**CS[C@@H]1C[C@@H]1OC(C)=O**

bond: length (Å)
- C1-S2: 1.804
- S2-C3: 1.770
- C3-C4: 1.510
- C4-C5: 1.488
- C5-O6: 1.405
- O6-C7: 1.351
- C7-C8: 1.497
- C7=O9: 1.203
- C5-C3: 1.505

angle: value (degrees)
- C1-S2-C3: 99.4
- S2-C3-C4: 118.2
- S2-C3-C5: 121.9
- C4-C3-C5: 59.1
- C3-C4-C5: 60.2
- C4-C5-O6: 114.2
- C4-C5-C3: 60.6
- O6-C5-C3: 118.8
- C5-O6-C7: 115.0
- O6-C7-C8: 110.7
- O6-C7-O9: 123.4
- C8-C7-O9: 125.9

**CS[C@@H]1C[C@H]1OC(C)=O**

bond: length (Å)
- C1-S2: 1.803
- S2-C3: 1.768
- C3-C4: 1.514
- C4-C5: 1.485
- C5-O6: 1.412
- O6-C7: 1.353
- C7-C8: 1.498
- C7=O9: 1.203
- C5-C3: 1.497

angle: value (degrees)
- C1-S2-C3: 99.3
- S2-C3-C4: 117.7
- S2-C3-C5: 119.3
- C4-C3-C5: 59.1
- C3-C4-C5: 59.9
- C4-C5-O6: 114.8
- C4-C5-C3: 61.0
- O6-C5-C3: 117.5
- C5-O6-C7: 114.7
- O6-C7-C8: 110.7
- O6-C7-O9: 123.4
- C8-C7-O9: 125.9

**CS[C@@H]1C[C@@H]1Oc1ccccc1**

bond: length (Å)
- C1-S2: 1.802
- S2-C3: 1.768
- C3-C4: 1.513
- C4-C5: 1.485
- C5-O6: 1.390
- O6-C7: 1.366
- C7:C8: 1.394
- C8:C9: 1.385
- C9:C10: 1.394
- C10:C11: 1.387
- C11:C12: 1.395
- C5-C3: 1.514
- C12:C7: 1.391

angle: value (degrees)
- C1-S2-C3: 100.9
- S2-C3-C4: 116.0
- S2-C3-C5: 122.3
- C4-C3-C5: 58.8
- C3-C4-C5: 60.7
- C4-C5-O6: 115.3
- C4-C5-C3: 60.6
- O6-C5-C3: 119.8
- C5-O6-C7: 116.8
- O6-C7-C8: 115.6
- O6-C7-C12: 124.2
- C8-C7-C12: 120.2
- C7-C8-C9: 119.8
- C8-C9-C10: 120.5

**CS[C@@H]1C[C@H]1Oc1ccccc1**

bond: length (Å)
- C1-S2: 1.801
- S2-C3: 1.769
- C3-C4: 1.516
- C4-C5: 1.485
- C5-O6: 1.393
- O6-C7: 1.370
- C7:C8: 1.391
- C8:C9: 1.395
- C9:C10: 1.387
- C10:C11: 1.394
- C11:C12: 1.385
- C5-C3: 1.501
- C12:C7: 1.394

angle: value (degrees)
- C1-S2-C3: 99.7
- S2-C3-C4: 120.1
- S2-C3-C5: 117.3
- C4-C3-C5: 59.0
- C3-C4-C5: 60.0
- C4-C5-O6: 115.5
- C4-C5-C3: 61.0
- O6-C5-C3: 118.1
- C5-O6-C7: 116.5
- O6-C7-C8: 124.1
- O6-C7-C12: 115.5
- C8-C7-C12: 120.5
- C7-C8-C9: 119.1
- C8-C9-C10: 121.0